Deprotonation enthalpies (calculated, isolated molecules, 298.15 K, ±2 kJ/mol)

**COCCSC(=O)CC=O**

| ion formed | atom | deprotonation enthalpy (kJ/mol) |
| --- | --- | --- |
| COCCSC(=O)[CH-]C=O | C | 1381 |

**COCCSC(=O)CCF**

| ion formed | atom | deprotonation enthalpy (kJ/mol) |
| --- | --- | --- |
| COCCSC(=O)[CH-]CF | C | 1461 |

**COCCSC(=O)CS**

| ion formed | atom | deprotonation enthalpy (kJ/mol) |
| --- | --- | --- |
| COCCSC(=O)C[S-] | S | 1428 |
| COCCSC(=O)[CH-]S | C | 1455 |

**COCSC(=O)Cc1ccc(F)cc1**

| ion formed | atom | deprotonation enthalpy (kJ/mol) |
| --- | --- | --- |
| COCSC(=O)[CH-]c1ccc(F)cc1 | C | 1437 |

**COCSC(C)=O**

| ion formed | atom | deprotonation enthalpy (kJ/mol) |
| --- | --- | --- |
| [CH2-]C(=O)SCOC | C | 1493 |

**COc1ccc(CC(=O)SC)cc1**

| ion formed | atom | deprotonation enthalpy (kJ/mol) |
| --- | --- | --- |
| COc1ccc([CH-]C(=O)SC)cc1 | C | 1454 |

**COc1ccc(CSC(=O)CC(C)(C)C)cc1**

| ion formed | atom | deprotonation enthalpy (kJ/mol) |
| --- | --- | --- |
| COc1ccc(CSC(=O)[CH-]C(C)(C)C)cc1 | C | 1489 |

**COc1ccc(CSC(=O)CCC(=O)O)cc1**

| ion formed | atom | deprotonation enthalpy (kJ/mol) |
| --- | --- | --- |
| COc1ccc(CSC(=O)CCC(=O)[O-])cc1 | O | 1404 |
| COc1ccc(CSC(=O)[CH-]CC(=O)O)cc1 | C | 1476 |
| COc1ccc(CSC(=O)C[CH-]C(=O)O)cc1 | C | 1501 |